## Electron affinities of radicals (computed, gas phase, 298.15 K, from a machine-learned potential, ±0.5 kcal/mol)

radical: anion; electron affinity (kcal/mol)
- C=CC=C(CC)C(=O)[CH]C: C=CC=C(CC)C(=O)[CH-]C; 43.4
- [CH2]S(=O)C(=O)C(=CC=C)CC: C=CC=C(CC)C(=O)S([CH2-])=O; 48.7
- [CH2]S(=O)(=O)C(=O)C(=CC=C)CCO: C=CC=C(CCO)C(=O)S([CH2-])(=O)=O; 65.8
- [CH2]C(=O)C(=O)C(=CC=C)CCl: C=CC=C(CCl)C(=O)C([CH2-])=O; 60.4
- C=CC=C(C[NH])C(=O)C1CO1: C=CC=C(C[NH-])C(=O)C1CO1; 40.4
- C=CC=C(CN)C(=O)[C]1CO1: C=CC=C(CN)C(=O)[C-]1CO1; 42.4
- C=CC=C(CN)C(=O)[CH]C(=O)O: C=CC=C(CN)C(=O)[CH-]C(=O)O; 77.2
- C=CC=C(CN)C(=O)CC([O])=O: C=CC=C(CN)C(=O)CC(=O)[O-]; 91.5
- C=CC=C(C[NH])C(=O)CCl: C=CC=C(C[NH-])C(=O)CCl; 43.8
- C=CC=C(CN)C(=O)[CH]Cl: C=CC=C(CN)C(=O)[CH-]Cl; 52.2